## Proton affinities, computed (gas phase, 298.15 K, ±2 kJ/mol)

### CN1CC(C=O)CC1=O

{"ion_formed": "CN1CC(C=O)CC1=[OH+]", "atom": "O", "proton_affinity_kj_per_mol": 899.2}
{"ion_formed": "CN1CC(C=[OH+])CC1=O", "atom": "O", "proton_affinity_kj_per_mol": 767.9}

### CN1CC(CN)CC1=O

{"ion_formed": "CN1CC(CN)CC1=[OH+]", "atom": "O", "proton_affinity_kj_per_mol": 929.3}
{"ion_formed": "CN1CC(C[NH3+])CC1=O", "atom": "N", "proton_affinity_kj_per_mol": 913.9}